## Calculated reaction enthalpies from bond strengths (isolated molecules, 298.15 K, bond dissociation enthalpies in kJ/mol, ±2 kJ/mol)

O=C=C(C=O)Cc1ccc(Cl)cc1 + hydrogen, [H][H] -> O=C=CCc1ccc(Cl)cc1 + formaldehyde, C=O; broken C-C in O=C=C(C=O)Cc1ccc(Cl)cc1 382.6, H-H in hydrogen, [H][H] 435.4; formed C-H in O=C=CCc1ccc(Cl)cc1 423.5, C-H in formaldehyde, C=O 368.5; ΔH 818.0 - 792.0 = 26.0 kJ/mol